Bond dissociation enthalpies, computed (isolated molecules, 298.15 K, ±0.02 eV)

CC(C)c1cscc1N:

bond,radicals formed,bond dissociation enthalpy (eV)
C-H,CC(C)c1cs[c]c1N + [H],5.124
C-H,CC(C)c1[c]scc1N + [H],5.076
C-C,C[CH]C + Nc1[c]csc1,4.509
C-N,CC(C)c1[c]csc1 + [NH2],4.498
C-H,[CH2]C(C)c1cscc1N + [H],4.380
C-H,C[C](C)c1cscc1N + [H],3.840
N-H,CC(C)c1cscc1[NH] + [H],3.750
C-C,[CH3] + C[CH]c1cscc1N,3.300

CC(C)c1cscc1N(C)C:

bond,radicals formed,bond dissociation enthalpy (eV)
C-H,CC(C)c1cs[c]c1N(C)C + [H],5.094
C-H,CC(C)c1[c]scc1N(C)C + [H],5.061
C-H,[CH2]C(C)c1cscc1N(C)C + [H],4.428
C-C,C[CH]C + CN(C)c1[c]csc1,4.392
C-N,CC(C)c1[c]csc1 + C[N]C,4.108
C-H,[CH2]N(C)c1cscc1C(C)C + [H],4.006
C-H,C[C](C)c1cscc1N(C)C + [H],3.787
C-C,[CH3] + C[CH]c1cscc1N(C)C,3.282
C-N,C[N]c1cscc1C(C)C + [CH3],2.840

CC(C)c1cscc1S:

bond,radicals formed,bond dissociation enthalpy (eV)
C-H,CC(C)c1cs[c]c1S + [H],5.135
C-H,CC(C)c1[c]scc1S + [H],5.065
C-C,C[CH]C + Sc1[c]csc1,4.563
C-H,[CH2]C(C)c1cscc1S + [H],4.430
C-S,CC(C)c1[c]csc1 + [SH],3.902
C-H,C[C](C)c1cscc1S + [H],3.900
S-H,CC(C)c1cscc1[S] + [H],3.357
C-C,[CH3] + C[CH]c1cscc1S,3.319

CC(C)c1cscc1S(C)(=O)=O:

bond,radicals formed,bond dissociation enthalpy (eV)
C-H,CC(C)c1cs[c]c1S(C)(=O)=O + [H],5.196
C-H,CC(C)c1[c]scc1S(C)(=O)=O + [H],5.089
C-C,C[CH]C + CS(=O)(=O)c1[c]csc1,4.592
C-H,[CH2]S(=O)(=O)c1cscc1C(C)C + [H],4.519
C-H,[CH2]C(C)c1cscc1S(C)(=O)=O + [H],4.440
C-H,C[C](C)c1cscc1S(C)(=O)=O + [H],3.945
C-S,CC(C)c1[c]csc1 + C[S](=O)=O,3.687
C-C,[CH3] + C[CH]c1cscc1S(C)(=O)=O,3.334
C-S,CC(C)c1cscc1[S](=O)=O + [CH3],3.135

CCc1ccsc1:

bond,radicals formed,bond dissociation enthalpy (eV)
C-H,CCc1[c]scc1 + [H],5.107
C-H,CCc1c[c]sc1 + [H],5.094
C-H,CCc1[c]csc1 + [H],4.989
C-C,[CH2]C + [c]1ccsc1,4.544
C-H,[CH2]Cc1ccsc1 + [H],4.402
C-H,C[CH]c1ccsc1 + [H],3.796
C-C,[CH3] + [CH2]c1ccsc1,3.374

CCc1cscc1-c1ccccc1:

bond,radicals formed,bond dissociation enthalpy (eV)
C-C,CCc1[c]csc1 + [c]1ccccc1,5.198
C-H,CCc1cs[c]c1-c1ccccc1 + [H],5.106
C-H,CCc1[c]scc1-c1ccccc1 + [H],5.093
C-H,CCc1cscc1-c1[c]cccc1 + [H],4.906
C-H,CCc1cscc1-c1cc[c]cc1 + [H],4.895
C-H,CCc1cscc1-c1c[c]ccc1 + [H],4.879
C-C,[CH2]C + [c]1cscc1-c1ccccc1,4.511
C-H,[CH2]Cc1cscc1-c1ccccc1 + [H],4.420
C-H,C[CH]c1cscc1-c1ccccc1 + [H],3.787
C-C,[CH3] + [CH2]c1cscc1-c1ccccc1,3.373

CCc1cscc1C:

bond,radicals formed,bond dissociation enthalpy (eV)
C-H,CCc1cs[c]c1C + [H],5.094
C-H,CCc1[c]scc1C + [H],5.091
C-C,CCc1[c]csc1 + [CH3],4.584
C-C,[CH2]C + Cc1[c]csc1,4.537
C-H,[CH2]Cc1cscc1C + [H],4.390
C-H,[CH2]c1cscc1CC + [H],3.878
C-H,C[CH]c1cscc1C + [H],3.772
C-C,[CH3] + [CH2]c1cscc1C,3.343

CCc1cscc1C#N:

bond,radicals formed,bond dissociation enthalpy (eV)
C-C,CCc1[c]csc1 + [C]#N,5.951
C-H,CCc1cs[c]c1C#N + [H],5.166
C-H,CCc1[c]scc1C#N + [H],5.134
C-C,[CH2]C + N#Cc1[c]csc1,4.687
C-H,[CH2]Cc1cscc1C#N + [H],4.437
C-H,C[CH]c1cscc1C#N + [H],3.814
C-C,[CH3] + [CH2]c1cscc1C#N,3.414